Tautomers (computed, isolated molecules, 298.15 K, ±0.5 kcal/mol):

tautomer A: tautomer B; ΔH (A to B) (kcal/mol); ΔG (A to B) (kcal/mol); B at equilibrium (%)
C=CCNC(=O)OCC(C)(C)C: C=CCN=C(O)OCC(C)(C)C; 19.0; 18.9; <1
COC(=O)C1CN(C)CCO1: COC(O)=C1CN(C)CCO1; 24.8; 24.3; <1